# Effects of one substituent (computed, isolated molecules, 298.15 K, machine-learned potential, ±0.5 kcal/mol)

## Bond dissociation enthalpy

substituent: molecule, product, bond dissociation enthalpy (kcal/mol)
methylthio: CSCOC(=O)CC(C)(C)C, CSC[O] + CC(C)(C)C[C]=O, 97.5
tert-butyl: CC(C)(C)COC(=O)CC(C)(C)C, CC(C)(C)C[O] + CC(C)(C)C[C]=O, 99.1
acetamido: CC(=O)NCOC(=O)CC(C)(C)C, CC(=O)NC[O] + CC(C)(C)C[C]=O, 100.8
nitro: CC(C)(C)CC(=O)OC[N+](=O)[O-], CC(C)(C)C[C]=O + [O]C[N+](=O)[O-], 99.2
formyl: CC(C)(C)CC(=O)OCC=O, CC(C)(C)C[C]=O + [O]CC=O, 100.1
amino: CC(C)(C)CC(=O)OCN, CC(C)(C)C[C]=O + NC[O], 98.4
mercapto: CC(C)(C)CC(=O)OCS, CC(C)(C)C[C]=O + [O]CS, 99.2
phenyl: CC(C)(C)CC(=O)OCc1ccccc1, CC(C)(C)C[C]=O + [O]Cc1ccccc1, 100.3
methoxycarbonyl: COC(=O)COC(=O)CC(C)(C)C, COC(=O)C[O] + CC(C)(C)C[C]=O, 102.1
cyclopropyl: CC(C)(C)CC(=O)OCC1CC1, CC(C)(C)C[C]=O + [O]CC1CC1, 99.6
methylsulfonyl: CC(C)(C)CC(=O)OCS(C)(=O)=O, CC(C)(C)C[C]=O + CS(=O)(=O)C[O], 100.2
methoxy: COCOC(=O)CC(C)(C)C, COC[O] + CC(C)(C)C[C]=O, 96.4

amino: CC(C)(C)c1cscc1N, CC(C)(C)c1cs[c]c1N + [H], 117.9
fluoro: CC(C)(C)c1cscc1F, CC(C)(C)c1cs[c]c1F + [H], 119.8
methoxy: COc1cscc1C(C)(C)C, COc1[c]scc1C(C)(C)C + [H], 117.9
acetamido: CC(=O)Nc1cscc1C(C)(C)C, CC(=O)Nc1[c]scc1C(C)(C)C + [H], 117.5
hydroxymethyl: CC(C)(C)c1cscc1CO, CC(C)(C)c1cs[c]c1CO + [H], 117.3
isopropyl: CC(C)c1cscc1C(C)(C)C, CC(C)c1[c]scc1C(C)(C)C + [H], 116.6
chloro: CC(C)(C)c1cscc1Cl, CC(C)(C)c1cs[c]c1Cl + [H], 119.1
ethyl: CCc1cscc1C(C)(C)C, CCc1[c]scc1C(C)(C)C + [H], 116.6
benzyl: CC(C)(C)c1cscc1Cc1ccccc1, CC(C)(C)c1cs[c]c1Cc1ccccc1 + [H], 117.3
nitro: CC(C)(C)c1cscc1[N+](=O)[O-], CC(C)(C)c1cs[c]c1[N+](=O)[O-] + [H], 119.6
methoxycarbonyl: COC(=O)c1cscc1C(C)(C)C, COC(=O)c1[c]scc1C(C)(C)C + [H], 117.8
trifluoromethyl: CC(C)(C)c1cscc1C(F)(F)F, CC(C)(C)c1cs[c]c1C(F)(F)F + [H], 118.5

## Hydrogenation of the C#C bond to C=C with [H][H]

substituent: molecule, product, reaction enthalpy (kcal/mol)
fluoromethyl: CC(C)CC#CCF, CC(C)CC=CCF, -41.1
difluoromethyl: CC(C)CC#CC(F)F, CC(C)CC=CC(F)F, -44.1
2-oxopropyl: CC(=O)CC#CCC(C)C, CC(=O)CC=CCC(C)C, -38.7
methylsulfonyl: CC(C)CC#CS(C)(=O)=O, CC(C)CC=CS(C)(=O)=O, -46.8
benzyl: CC(C)CC#CCc1ccccc1, CC(C)CC=CCc1ccccc1, -39.5
H: C#CCC(C)C, C=CCC(C)C, -39.5